Reaction energies, calculated (isolated molecules, 298.15 K, ±0.4 kcal/mol)

reaction: type | ΔH (kcal/mol)
CBBr + ClCl → ClCBBr + Cl: chlorination of a saturated carbon | -23.9